# Reaction thermochemistry (computed, isolated molecules, 298.15 K, ±4 kJ/mol)

reaction	type	ΔH (kJ/mol)	ΔG (kJ/mol)
CSc1ccc2ccc(C(C)=O)nc2c1 + CO -> COC(C)(O)c1ccc2ccc(SC)cc2n1	addition of methanol to the carbonyl group	-40.5	17.1
C=CC1CC1c1ccc(OC)cc1 + O[N+](=O)[O-] -> C=CC1CC1c1ccc(OC)c([N+](=O)[O-])c1 + O	nitration of the aromatic ring with nitric acid	-105.2	-99.4
C=CC(OC(=O)CP(C)C)C(C)(C)C + O -> CP(C)CC(=O)OC(CCO)C(C)(C)C	addition of water to the C=C bond	-33.3	16.8